**Computed conformers (gas phase, atoms numbered as in the SMILES, hydrogens last, ±0.4 kJ/mol)**

CP(C)[C@H]1C=C[C@H](c2ccc(C#N)cc2)C=C1

| conformer | shape | ΔE (kJ/mol) |
| --- | --- | --- |
| 1 | C1-P2-C4-C5 -174°; C6-C7-C8-C9 116° | 0.0 |
| 2 | C1-P2-C4-C5 68°; C6-C7-C8-C9 118° | 4.1 |

COCC(=O)Nc1cccc(C=O)c1

| conformer | shape | ΔE (kJ/mol) |
| --- | --- | --- |
| 1 | C1-O2-C3-C4 180°; O2-C3-C4-O5 179°; C3-C4-N6-C7 -180°; C4-N6-C7-C8 1°; C10-C11-C12-O13 -180°; hydrogen bond N6-H···O2 2.02 Å | 0.0 |
| 2 | C1-O2-C3-C4 -180°; O2-C3-C4-O5 -179°; C3-C4-N6-C7 -180°; C4-N6-C7-C8 -180°; C10-C11-C12-O13 0°; hydrogen bond N6-H···O2 2.03 Å | 1.2 |
| 3 | C1-O2-C3-C4 83°; O2-C3-C4-O5 -164°; C3-C4-N6-C7 178°; C4-N6-C7-C8 3°; C10-C11-C12-O13 180°; hydrogen bond N6-H···O2 2.13 Å | 2.7 |
| 4 | C1-O2-C3-C4 -83°; O2-C3-C4-O5 164°; C3-C4-N6-C7 -178°; C4-N6-C7-C8 177°; C10-C11-C12-O13 0°; hydrogen bond N6-H···O2 2.13 Å | 4.1 |
| 5 | C1-O2-C3-C4 180°; O2-C3-C4-O5 178°; C3-C4-N6-C7 180°; C4-N6-C7-C8 -178°; C10-C11-C12-O13 180°; hydrogen bond N6-H···O2 2.03 Å | 5.5 |

CC[C@@H](CO)[S@@](C)=O

| conformer | shape | ΔE (kJ/mol) |
| --- | --- | --- |
| 1 | C1-C2-C3-C4 58°; C2-C3-C4-O5 48°; C3-C4-O5-H17 61°; C2-C3-S6-C7 161°; hydrogen bond O5-H···O8 1.96 Å | 0.0 |
| 2 | C1-C2-C3-C4 80°; C2-C3-C4-O5 -165°; C3-C4-O5-H17 -59°; C2-C3-S6-C7 85°; hydrogen bond O5-H···O8 1.94 Å | 0.0 |

CC[C@@H](CO)[S@](C)=O

| conformer | shape | ΔE (kJ/mol) |
| --- | --- | --- |
| 1 | C1-C2-C3-C4 79°; C2-C3-C4-O5 -165°; C3-C4-O5-H17 -56°; C2-C3-S6-C7 -56°; hydrogen bond O5-H···O8 1.93 Å | 0.0 |
| 2 | C1-C2-C3-C4 179°; C2-C3-C4-O5 -163°; C3-C4-O5-H17 -57°; C2-C3-S6-C7 -54°; hydrogen bond O5-H···O8 1.91 Å | 1.5 |
| 3 | C1-C2-C3-C4 138°; C2-C3-C4-O5 50°; C3-C4-O5-H17 52°; C2-C3-S6-C7 50°; hydrogen bond O5-H···O8 1.98 Å | 5.9 |
| 4 | C1-C2-C3-C4 65°; C2-C3-C4-O5 45°; C3-C4-O5-H17 173°; C2-C3-S6-C7 -59° | 9.3 |
| 5 | C1-C2-C3-C4 -56°; C2-C3-C4-O5 -169°; C3-C4-O5-H17 -176°; C2-C3-S6-C7 148° | 11.7 |

CC(=O)N[C@H]1CC[C@H](C(C)C)CC1

| conformer | shape | ΔE (kJ/mol) |
| --- | --- | --- |
| 1 | C1-C2-N4-C5 -177°; C2-N4-C5-C6 78°; C7-C8-C9-C10 57°; N4 on C5 equatorial; C9 on C8 equatorial | 0.0 |
| 2 | C1-C2-N4-C5 176°; C2-N4-C5-C6 159°; C7-C8-C9-C10 167°; N4 on C5 equatorial; C9 on C8 equatorial | 0.3 |

CNc1nonc1NN

| conformer | shape | ΔE (kJ/mol) |
| --- | --- | --- |
| 1 | C1-N2-C3-N4 13°; N6-C7-N8-N9 -136°; C7-N8-N9-H15 87° | 0.0 |
| 2 | C1-N2-C3-N4 9°; N6-C7-N8-N9 11°; C7-N8-N9-H15 29° | 0.2 |
| 3 | C1-N2-C3-N4 -17°; N6-C7-N8-N9 -144°; C7-N8-N9-H15 -157° | 5.8 |
| 4 | C1-N2-C3-N4 -12°; N6-C7-N8-N9 -109°; C7-N8-N9-H15 34° | 9.4 |
| 5 | C1-N2-C3-N4 124°; N6-C7-N8-N9 119°; C7-N8-N9-H15 83° | 15.6 |